Calculated positions (Å) and forces (eV/Å, ±0.009), distorted molecules. Atoms in the order of the SMILES, hydrogens last

CS[C@@H]1CC[C@@H]1CC#N:

Energy above the relaxed shape: 3.757 eV

C1: at (1.235, 0.477, 2.588); force (-3.901, 0.369, 1.382)
S2: at (1.703, -0.519, 1.150); force (1.856, 1.232, 0.985)
C3: at (0.167, -0.796, 0.472); force (-3.472, -2.316, 2.773)
C4: at (0.084, -1.779, -0.718); force (6.506, -1.659, 1.314)
C5: at (-0.979, -0.994, -1.127); force (-8.840, -1.951, -6.916)
C6: at (-0.817, 0.109, -0.326); force (3.621, 7.389, 3.899)
C7: at (0.170, 1.335, -0.955); force (0.069, -9.298, -3.906)
C8: at (-0.595, 1.869, -1.958); force (-3.596, 5.856, -4.180)
N9: at (-1.251, 2.583, -2.682); force (2.358, -3.228, 2.510)
H10: at (1.989, 0.990, 3.184); force (0.537, -0.939, -0.149)
H11: at (0.570, 1.383, 2.343); force (0.820, -1.272, -0.421)
H12: at (0.446, -0.153, 3.273); force (2.286, 1.268, -1.332)
H13: at (-0.511, -1.305, 1.266); force (1.022, 0.843, -0.746)
H14: at (0.037, -2.854, -0.460); force (-0.128, 0.759, -0.440)
H15: at (1.065, -1.535, -1.279); force (-1.509, -0.895, 0.253)
H16: at (-1.153, -0.779, -2.221); force (0.360, -0.287, 0.710)
H17: at (-2.012, -1.447, -0.867); force (1.475, 0.226, -0.252)
H18: at (-1.608, 0.731, 0.211); force (0.708, -1.470, -0.711)
H19: at (1.065, 0.613, -1.557); force (-2.198, 2.222, 1.734)
H20: at (0.625, 1.801, -0.229); force (2.026, 3.152, 3.492)

Bond to hydrogen, length, relaxed length, force on H away from its neighbour:
C1–H10 1.089 1.087 -0.152
C1–H11 1.150 1.088 -1.386
C1–H12 1.220 1.089 -2.881
C3–H13 1.162 1.091 -1.476
C4–H14 1.107 1.085 -0.835
C4–H15 1.156 1.089 -1.592
C5–H16 1.128 1.088 -0.799
C5–H17 1.158 1.087 -1.461
C6–H18 1.141 1.089 -1.627
C7–H19 1.298 1.091 -3.556
C7–H20 0.975 1.089 5.050

C#CC/C(CN)=N\C:

Energy above the relaxed shape: 3.878 eV

C1: at (2.485, 1.374, 1.183); force (-0.117, -0.006, -0.032)
C2: at (1.322, 1.350, 0.866); force (0.400, 0.252, 0.194)
C3: at (-0.081, 1.288, 0.461); force (1.314, 5.525, 1.673)
C4: at (-0.298, 0.332, -0.451); force (-3.628, -14.526, 6.446)
C5: at (-0.330, 0.115, -1.797); force (0.630, 2.197, -4.481)
N6: at (-0.491, -1.110, -2.549); force (-0.053, -0.027, 0.764)
N7: at (-0.661, -1.116, 0.248); force (1.117, 4.508, -2.804)
C8: at (-0.692, -1.201, 1.701); force (0.237, 0.732, -0.451)
H9: at (3.507, 1.404, 1.465); force (0.033, -0.015, 0.010)
H10: at (-0.719, 1.371, 1.342); force (-0.223, -0.467, -0.198)
H11: at (-0.303, 2.139, -0.185); force (0.196, 1.443, 0.647)
H12: at (-1.105, 0.827, -2.098); force (-0.055, 0.204, -0.935)
H13: at (0.620, 0.583, -2.065); force (0.173, 0.187, -1.163)
H14: at (-1.314, -1.591, -2.206); force (0.002, -0.025, 0.092)
H15: at (0.277, -1.732, -2.326); force (0.006, -0.012, 0.082)
H16: at (-1.590, -0.718, 2.094); force (-0.070, 0.082, 0.096)
H17: at (0.180, -0.738, 2.167); force (0.046, 0.038, 0.148)
H18: at (-0.725, -2.247, 1.990); force (-0.009, -0.088, -0.089)

Bond to hydrogen, length, relaxed length, force on H away from its neighbour:
C1–H9 1.061 1.061 0.034
C3–H10 1.091 1.091 -0.065
C3–H11 1.091 1.091 0.702
C5–H12 1.095 1.095 0.429
C5–H13 1.092 1.092 0.516
N6–H14 1.013 1.013 0.041
N6–H15 1.013 1.013 0.030
C8–H16 1.093 1.093 0.128
C8–H17 1.092 1.092 0.116
C8–H18 1.086 1.086 0.061